**Geometry, calculated (isolated molecules, Å, at the energy minimum)**

33
C11H14N6O2
N 0.464 4.268 -0.795
H -3.183 -2.091 -0.918
H 1.115 3.879 1.694
N 2.599 0.293 -1.554
C -0.990 -1.415 1.462
H 1.295 1.855 2.941
H 2.470 1.438 0.129
C -0.691 -3.363 -0.126
N 2.407 0.472 -0.157
O -2.608 -2.741 -1.329
H 3.594 0.265 -1.724
N -2.145 -3.519 -0.219
N -0.638 2.963 -2.052
C 1.245 -0.133 0.353
C 0.801 -1.355 -0.143
H -1.118 0.265 2.763
C -0.303 -2.008 0.397
C -0.562 -0.189 1.954
C 0.800 2.949 1.238
C -0.439 2.243 -0.930
C 0.539 0.468 1.408
H -1.127 2.701 -2.889
C 0.915 1.804 1.927
H -0.210 -3.540 -1.090
H -2.351 -4.471 -0.495
C 0.279 3.093 -0.114
H 1.334 -1.798 -0.972
H -0.804 1.241 -0.802
H -0.365 -4.143 0.570
H 2.215 1.082 -2.063
N -0.089 4.185 -1.967
H -2.376 -2.705 1.453
O -2.075 -1.996 2.049

Structure: NNc1cc(CNO)c(O)cc1/C=C\c1c[nH]nn1

21
C6H10O4S
H -0.481 -2.017 0.642
S 1.066 0.600 1.717
H 3.054 -0.367 0.790
O -0.310 0.188 1.737
H -3.918 -0.285 -1.397
H -2.639 0.277 -2.512
H 0.706 2.004 -0.126
O 1.789 0.732 2.947
C -2.906 0.095 -1.474
C 1.985 -0.502 0.702
C 0.016 -1.771 -0.294
H 0.625 2.851 1.457
H -2.797 1.015 -0.906
O -0.300 0.355 -1.415
H 2.177 -2.066 -0.614
C 1.168 2.131 0.849
O -2.071 -0.926 -0.915
H 2.213 2.418 0.769
H -0.079 -2.637 -0.948
C 1.465 -1.452 -0.077
C -0.766 -0.645 -0.930

Structure: COC(=O)C/C=C\S(C)(=O)=O

16
C7H6O3
O 2.668 1.457 0.174
O 1.523 -1.783 3.009
C 2.012 0.593 0.665
C 1.425 -1.040 2.086
C -2.491 0.349 -1.270
H -1.087 -1.155 -1.643
H 0.678 0.688 -1.768
H -3.340 -0.254 -1.556
C 0.676 0.080 0.240
C -0.034 0.649 -0.939
C 0.339 -0.891 1.093
H -0.551 -1.497 1.118
O 2.415 -0.112 1.779
H -2.686 1.364 -0.950
C -1.252 -0.134 -1.318
H -0.295 1.687 -0.721

Structure: C=CCC1=CC(=O)OC1=O

22
C12H7ClN2
C 1.379 -0.810 0.298
C 0.712 1.411 -0.360
C 4.414 1.310 -0.040
H 3.489 -1.119 0.551
C -2.107 0.337 0.537
C -1.035 -0.370 -0.024
C -3.392 -0.181 0.461
H -4.564 -1.842 -0.243
H 1.110 -1.828 0.536
Cl -1.884 1.821 1.397
H -0.057 2.118 -0.632
C -2.465 -2.063 -0.661
N 5.521 1.647 -0.033
H -2.561 -3.031 -1.135
C 3.040 0.895 -0.040
C 0.370 0.103 -0.013
N -1.232 -1.567 -0.595
C 2.708 -0.418 0.297
C -3.581 -1.404 -0.161
H 2.308 2.816 -0.658
C 2.040 1.807 -0.380
H -4.215 0.366 0.898

Structure: N#Cc1ccc(-c2ncccc2Cl)cc1

21
C7H11NO2
C -1.249 -1.451 -0.815
H 0.737 3.325 -0.053
H 0.164 1.963 -1.175
O -1.738 -3.171 -2.407
O -0.276 -1.601 -3.010
H -2.186 -0.893 -0.845
H 1.932 -0.677 -0.094
C 0.739 1.865 2.255
H -1.326 -2.200 -0.021
H -0.110 1.722 2.926
H -0.734 -0.319 1.432
C 0.385 1.463 0.855
N -0.150 -0.516 -0.634
H 1.556 1.251 2.638
C 0.431 2.297 -0.183
H 0.863 -1.998 0.608
C 0.946 -0.993 0.216
H 0.105 -0.834 -2.549
H 1.040 2.908 2.298
C -0.013 0.038 0.702
C -1.118 -2.180 -2.144

Structure: C=C(C)[C@@H]1C[N@@]1CC(=O)O

23
C8H10F2O3
C 0.129 -0.938 1.243
C 0.779 0.798 -0.337
C 0.646 2.104 -1.040
O -0.880 -1.200 2.106
O 1.060 -1.684 1.070
H 1.453 2.780 -0.734
H -0.969 0.918 0.859
H 0.624 3.060 -4.392
H -0.626 -3.708 1.064
C 0.565 3.261 -3.327
H 1.629 0.176 -0.585
H -0.286 2.607 -0.775
H 0.277 -2.577 3.142
O 0.916 0.915 -3.095
H 1.348 3.965 -3.041
F -1.052 -4.719 2.733
C 0.725 1.979 -2.554
F -2.505 -3.472 1.673
C -0.752 -2.421 2.829
H -0.391 3.728 -3.088
H -1.412 -2.338 3.688
C -1.191 -3.594 1.986
C -0.088 0.359 0.576

Structure: CC(=O)C/C=C/C(=O)OCC(F)F